**Computed acidities (isolated molecules, 298.15 K, from a machine-learned potential, ±0.6 kcal/mol)**

**CN(C)c1cc(CO)nc(N(C)C)n1**

ion formed: atom; deprotonation enthalpy (kcal/mol)
CN(C)c1cc(C[O-])nc(N(C)C)n1: O; 370.3

**CN(C)c1cc(O)nc(C=O)n1**

CN(C)c1cc([O-])nc(C=O)n1: O; 334.9

**CN(C)c1nc(C(N)=O)cc([N+](=O)[O-])n1**

CN(C)c1nc(C([NH-])=O)cc([N+](=O)[O-])n1: N; 348.4

**CN(C)c1nc(C=O)cc(C(N)=O)n1**

CN(C)c1nc(C=O)cc(C([NH-])=O)n1: N; 353.0

**CN(C)c1nc(CO)cc(-c2ccccc2)n1**

CN(C)c1nc(C[O-])cc(-c2ccccc2)n1: O; 366.0

**CN(C)c1nc(Cl)cc(C(=O)O)n1**

CN(C)c1nc(Cl)cc(C(=O)[O-])n1: O; 336.2

**CN(C)c1nc(O)cc(C2CC2)n1**

CN(C)c1nc([O-])cc(C2CC2)n1: O; 341.7

**CN(C)c1nc(O)cc(F)n1**

CN(C)c1nc([O-])cc(F)n1: O; 336.5